Computed tautomeric equilibria (gas phase, 298.15 K, ±1.2 kJ/mol)

| tautomer A | tautomer B | ΔH (A to B) (kJ/mol) | ΔG (A to B) (kJ/mol) | B at equilibrium (%) |
| --- | --- | --- | --- | --- |
| Nc1ncsn1 | N=c1ncs[nH]1 | 92 | 91 | <1 |